# Conformers of N#CCN(B(O)O)C(=O)O (computed, isolated molecules, atoms numbered as in the SMILES, hydrogens last, machine-learned potential, ±0.1 kcal/mol)

conformer: shape | energy above the lowest (kcal/mol)
1: C2-C3-N4-B5 102°; C3-N4-B5-O6 2°; N4-B5-O6-H13 -179°; N4-B5-O7-H14 1°; C3-N4-C8-O9 179°; hydrogen bond O7-H···O9 1.85 Å | 0.00
2: C2-C3-N4-B5 82°; C3-N4-B5-O6 3°; N4-B5-O6-H13 -177°; N4-B5-O7-H14 -180°; C3-N4-C8-O9 -2°; hydrogen bond O10-H···O7 1.76 Å | 9.08
3: C2-C3-N4-B5 -95°; C3-N4-B5-O6 178°; N4-B5-O6-H13 -179°; N4-B5-O7-H14 179°; C3-N4-C8-O9 179° | 11.50
4: C2-C3-N4-B5 -77°; C3-N4-B5-O6 -19°; N4-B5-O6-H13 175°; N4-B5-O7-H14 -18°; C3-N4-C8-O9 -11° | 12.47